Distorted molecules, calculated positions (Å) and forces (eV/Å, ±0.009). Atoms in the order of the SMILES, hydrogens last

# CC(=O)N(C)CS

Energy above the relaxed shape: 1.371 eV

atom	x (Å)	y (Å)	z (Å)	Fx (eV/Å)	Fy (eV/Å)	Fz (eV/Å)
C1	-0.564	2.025	-0.058	-4.112	-1.496	3.673
C2	0.219	0.872	-0.447	3.975	0.799	-6.966
O3	0.857	0.953	-1.602	-1.907	0.184	3.214
N4	0.364	-0.262	0.179	-2.635	0.067	3.936
C5	-0.638	-0.547	1.286	4.794	-0.872	1.560
C6	1.110	-1.330	-0.350	1.215	-1.660	2.199
S7	0.159	-2.369	-1.460	0.143	0.787	-1.411
H8	-0.570	2.813	-0.728	0.555	1.232	-1.243
H9	-0.435	2.344	1.007	0.402	-0.011	-0.919
H10	-1.699	1.666	0.022	2.040	0.661	-0.421
H11	-1.339	-1.199	0.911	-1.931	-1.150	-0.717
H12	-1.000	0.366	1.721	-0.240	0.103	-0.068
H13	-0.033	-1.150	2.124	-1.357	1.375	-1.644
H14	2.012	-0.954	-0.804	0.013	0.106	-0.354
H15	1.459	-1.967	0.582	-0.810	0.905	-1.922
H16	0.222	-1.416	-2.496	-0.145	-1.028	1.082

# FC(F)(F)Oc1ccc(C2CC2)s1

Energy above the relaxed shape: 1.874 eV

atom	x (Å)	y (Å)	z (Å)	Fx (eV/Å)	Fy (eV/Å)	Fz (eV/Å)
F1	0.124	1.492	3.926	1.157	1.057	0.008
C2	-0.611	0.427	3.891	2.614	-2.664	-1.496
F3	-1.344	0.367	4.906	-1.379	-0.260	3.231
F4	0.283	-0.705	3.902	-1.114	1.884	0.211
O5	-1.403	0.345	2.868	-1.137	0.173	-3.726
C6	-0.894	0.367	1.508	-1.845	-7.625	7.382
C7	-0.657	1.365	0.816	1.450	4.278	-3.559
C8	-0.173	0.940	-0.440	-0.196	1.459	-2.007
C9	-0.195	-0.412	-0.601	1.247	-0.077	-1.302
C10	0.252	-1.212	-1.747	1.738	3.254	-2.225
C11	0.211	-0.574	-3.148	1.490	-5.645	-0.346
C12	1.554	-0.704	-2.582	-0.158	-3.676	0.058
S13	-0.592	-1.264	0.815	-0.679	1.931	0.971
H14	-0.774	2.356	1.132	-0.118	1.115	0.265
H15	0.013	1.744	-1.195	0.082	-1.323	0.367
H16	0.099	-2.222	-1.707	-0.227	-2.278	0.107
H17	-0.151	0.318	-3.215	-2.342	5.184	-0.320
H18	-0.019	-1.233	-4.019	0.088	0.581	0.970
H19	2.098	0.079	-2.182	0.526	1.647	0.773
H20	2.244	-1.507	-2.998	-1.197	0.985	0.638

# C=C(C)C/N=N/C

Energy above the relaxed shape: 0.345 eV

atom	x (Å)	y (Å)	z (Å)	Fx (eV/Å)	Fy (eV/Å)	Fz (eV/Å)
C1	0.479	-2.122	-1.010	-1.465	1.546	0.499
C2	0.041	-0.838	-1.153	-0.271	-2.229	1.798
C3	0.579	0.109	-2.137	-0.691	1.035	-0.624
C4	-1.015	-0.333	-0.167	1.678	-0.722	0.375
N5	-0.372	0.742	0.623	-0.312	0.297	0.744
N6	-0.497	0.557	1.849	-0.787	-1.698	-0.607
C7	0.067	1.530	2.715	-0.315	1.788	-1.205
H8	1.198	-2.458	-1.699	0.860	-0.721	-0.593
H9	0.051	-2.806	-0.255	0.403	0.534	-0.557
H10	1.364	-0.318	-2.728	0.193	-0.401	-0.510
H11	-0.241	0.513	-2.786	0.722	-0.386	0.368
H12	1.021	0.968	-1.647	-0.063	0.250	0.241
H13	-1.787	0.076	-0.750	-1.216	0.926	-0.565
H14	-1.425	-1.122	0.490	0.378	0.349	-0.323
H15	0.771	1.134	3.385	1.044	-0.796	0.584
H16	-0.704	1.960	3.319	-0.781	-0.018	0.419
H17	0.447	2.353	2.124	0.622	0.246	-0.047

# C=C[C@@H](F)O/C=C\c1ccc(C#N)cc1

Energy above the relaxed shape: 2.885 eV

atom	x (Å)	y (Å)	z (Å)	Fx (eV/Å)	Fy (eV/Å)	Fz (eV/Å)
C1	4.332	-1.021	-1.378	6.103	2.162	7.307
C2	3.397	-1.378	-0.593	-4.442	-2.123	2.123
C3	2.147	-1.814	-1.271	-2.381	-1.801	-1.655
F4	1.842	-3.190	-1.042	0.978	0.217	0.101
O5	1.047	-1.180	-0.745	-0.849	1.474	0.620
C6	-0.210	-1.311	-1.359	10.781	-7.414	-4.874
C7	-1.213	-0.701	-1.090	-10.456	3.646	0.876
C8	-1.519	0.225	-0.026	-3.982	-0.160	-2.268
C9	-2.841	0.758	0.077	-2.388	-0.268	-0.564
C10	-3.253	1.684	1.051	0.767	0.269	0.515
C11	-2.247	2.153	1.979	1.182	-2.256	-2.067
C12	-2.533	3.045	3.023	-0.215	1.157	0.850
N13	-2.742	3.830	3.857	0.056	-0.459	-0.331
C14	-0.895	1.611	1.810	-2.186	1.897	1.532
C15	-0.637	0.677	0.830	5.973	1.012	2.888
H16	4.348	-0.970	-2.333	-0.203	0.234	-6.207
H17	5.300	-0.656	-0.768	-1.873	-0.812	-1.971
H18	3.313	-1.515	0.533	0.732	0.574	-1.633
H19	2.121	-1.795	-2.419	0.511	0.464	1.522
H20	-0.108	-2.105	-2.251	-0.585	1.889	2.055
H21	-2.123	-1.010	-1.739	1.600	0.713	1.167
H22	-3.737	0.420	-0.588	2.140	0.337	0.880
H23	-4.325	2.048	1.085	1.599	-0.499	0.050
H24	-0.108	2.000	2.497	-0.693	-0.540	-0.726
H25	0.476	0.362	0.797	-2.171	0.289	-0.192

# C=C[C@@H](OC/C=C\[C@@H]1CO1)C1CCC1

Energy above the relaxed shape: 0.510 eV

atom	x (Å)	y (Å)	z (Å)	Fx (eV/Å)	Fy (eV/Å)	Fz (eV/Å)
C1	-1.072	-2.751	-1.336	-2.533	-1.360	0.818
C2	-1.408	-2.029	-0.284	1.586	1.344	0.543
C3	-0.603	-0.771	0.125	-1.317	-1.630	0.263
O4	-1.466	0.324	0.277	-0.455	0.363	0.734
C5	-2.234	0.619	-0.846	0.180	3.124	-0.347
C6	-1.419	1.187	-2.037	-0.072	-0.724	0.353
C7	-0.246	1.849	-2.001	-0.899	-0.162	0.008
C8	0.457	2.270	-0.775	1.181	0.981	-1.606
C9	1.377	3.439	-0.883	-0.080	-0.949	0.623
O10	1.891	2.072	-0.826	-0.330	0.865	-0.234
C11	0.069	-1.008	1.462	1.009	0.630	-1.647
C12	1.114	0.068	1.927	-0.704	-1.043	0.468
C13	1.923	-1.130	2.501	0.232	0.195	-1.476
C14	1.178	-2.079	1.494	-0.459	0.349	2.133
H15	-1.683	-3.634	-1.571	0.617	0.289	-0.055
H16	-0.364	-2.415	-1.994	1.755	0.529	-1.559
H17	-2.161	-2.339	0.401	-0.616	-0.168	0.403
H18	0.097	-0.541	-0.654	0.766	-0.050	-0.437
H19	-2.833	-0.190	-1.177	-0.442	-0.979	-0.327
H20	-2.948	1.449	-0.523	0.783	-1.064	-0.300
H21	-1.836	0.927	-3.010	0.068	0.231	0.126
H22	0.186	2.163	-2.950	0.092	-0.092	0.231
H23	0.016	2.049	0.147	-0.517	-0.267	1.150
H24	1.601	4.012	0.017	-0.118	-0.124	-0.239
H25	1.472	3.979	-1.823	0.076	-0.357	0.080
H26	-0.662	-1.228	2.196	-0.774	0.046	0.837
H27	0.745	0.794	2.647	0.115	0.166	-0.116
H28	1.615	0.545	1.081	-0.098	-0.087	0.164
H29	2.989	-1.049	2.352	0.358	-0.122	0.318
H30	1.666	-1.341	3.520	-0.045	-0.129	0.448
H31	1.667	-2.161	0.566	0.727	-0.042	-1.127
H32	0.934	-3.076	1.878	-0.085	0.235	-0.231

# CS(=O)(=O)CN=C=O

Energy above the relaxed shape: 0.194 eV

atom	x (Å)	y (Å)	z (Å)	Fx (eV/Å)	Fy (eV/Å)	Fz (eV/Å)
C1	-0.446	-0.119	1.671	0.582	-1.506	-0.727
S2	-0.266	0.963	0.308	-1.267	1.612	-1.403
O3	0.261	2.235	0.791	-0.553	-1.412	-0.486
O4	-1.491	0.933	-0.529	2.120	-0.108	1.689
C5	1.017	0.211	-0.705	0.334	-0.071	1.131
N6	0.634	-1.029	-1.242	-1.186	-1.257	-0.872
C7	-0.329	-1.364	-1.933	1.305	0.970	0.692
O8	-1.153	-1.789	-2.626	-0.223	-0.294	-0.020
H9	-0.699	-1.141	1.297	0.183	0.859	0.283
H10	0.477	-0.135	2.249	-0.066	0.078	-0.101
H11	-1.242	0.275	2.239	-0.934	0.403	0.711
H12	1.208	0.954	-1.435	0.094	0.791	-0.881
H13	1.933	0.112	-0.107	-0.388	-0.066	-0.015